Computed positions (Å), displacements from the relaxed shape (Å), forces (eV/Å, ±0.009) and work on the way back, half of force times distance (eV), distorted molecules. Atoms in the order of the SMILES, hydrogens last

**C=COC/C=C/OC(C)=O**

20
positions, displacements, forces, work
C -0.048 3.377 2.640 -0.006 0.028 -0.048 3.425 1.212 1.768 0.036
C -1.114 2.865 2.172 0.020 0.041 0.044 -4.677 -2.936 -3.042 0.174
O -1.234 1.867 1.141 -0.036 -0.046 0.011 1.277 1.536 1.267 0.051
C 0.066 1.500 0.613 0.011 0.012 0.006 -1.287 -2.639 2.948 0.014
C -0.110 0.551 -0.443 0.095 0.027 0.051 -1.531 -3.340 -3.377 0.204
C 0.290 -0.775 -0.489 0.039 -0.054 -0.050 0.824 6.111 5.887 0.296
O -0.056 -1.509 -1.446 -0.069 0.077 0.038 -0.036 -4.846 -4.094 0.263
C 0.580 -2.782 -1.426 0.008 0.044 -0.027 -0.013 -0.381 1.025 0.022
C 0.221 -3.616 -2.606 0.027 0.027 -0.012 0.602 -0.107 0.008 -0.007
O 1.243 -3.170 -0.489 -0.019 0.012 -0.004 -0.648 0.767 -1.162 -0.013
H -0.124 4.073 3.455 0.046 0.006 -0.027 -0.126 0.261 0.072 0.003
H 0.966 3.070 2.403 0.004 -0.024 0.011 -0.324 0.074 -0.231 0.003
H -2.162 3.106 2.455 -0.034 0.008 0.005 1.114 0.017 -0.007 0.019
H 0.681 1.065 1.439 0.033 0.044 0.040 -0.311 0.308 -0.529 0.009
H 0.541 2.287 0.216 -0.058 -0.077 -0.027 1.644 3.448 -0.985 0.167
H -0.789 0.852 -1.341 -0.016 -0.008 0.010 1.337 -0.289 1.641 0.001
H 0.857 -1.227 0.364 0.037 -0.091 -0.016 -0.473 0.425 -0.986 0.020
H -0.836 -3.772 -2.579 0.047 0.030 0.014 -0.739 0.017 -0.142 0.018
H 0.703 -4.599 -2.487 -0.006 -0.004 0.068 -0.036 0.595 -0.255 0.010
H 0.482 -3.110 -3.541 0.033 -0.003 -0.036 -0.023 -0.234 0.195 0.004

Sum of the work: 1.295 eV. Energy above the relaxed shape: 1.267 eV

**CSC[C@@H](OC(C)=O)C(F)(F)F**

21
positions, displacements, forces, work
C 0.313 -1.190 -2.481 -0.051 -0.115 0.042 -0.527 8.685 -3.925 0.568
S -1.237 -0.760 -1.772 -0.024 -0.061 -0.032 -0.379 0.389 0.758 0.019
C -0.945 -1.395 -0.129 -0.023 -0.019 -0.031 1.974 0.760 0.699 0.041
C 0.061 -0.471 0.843 -0.055 0.131 0.144 7.242 -16.344 -5.489 1.665
O -0.333 0.613 0.872 -0.030 -0.130 0.010 -6.196 17.025 1.510 1.006
C 0.262 1.823 0.106 -0.108 0.149 -0.028 7.853 -11.200 -1.119 1.243
C -0.310 3.009 0.283 -0.020 0.001 0.017 -2.452 6.643 -2.562 -0.006
O 1.329 1.424 -0.418 -0.018 -0.004 0.101 -3.645 2.885 0.897 -0.072
C 0.335 -1.246 2.209 0.048 -0.074 0.114 1.012 7.419 -7.754 0.692
F -0.732 -1.062 2.730 0.123 0.111 -0.054 -8.481 -0.817 6.200 0.734
F 1.194 -0.536 2.814 0.012 -0.057 0.017 3.863 1.908 2.920 0.006
F 0.713 -2.384 2.066 -0.003 0.053 0.043 1.847 -7.153 -0.278 0.198
H 0.044 -0.915 -3.710 -0.215 -0.114 -0.140 1.525 -0.994 3.468 0.350
H 1.169 -0.556 -2.025 0.000 -0.068 0.061 -1.357 -0.809 -1.190 0.009
H 0.473 -2.106 -2.308 -0.107 0.034 0.149 1.325 -7.078 0.678 0.141
H -0.661 -2.434 -0.172 -0.037 -0.013 0.003 0.143 -0.369 0.015 0.000
H -1.863 -1.282 0.323 0.018 0.045 -0.093 -2.247 -0.124 1.175 0.078
H 1.053 -0.640 0.267 -0.041 -0.011 0.048 -0.699 0.576 0.703 -0.028
H 0.419 3.846 -0.090 0.056 0.071 0.043 -1.438 -1.638 0.651 0.084
H -0.576 3.195 1.267 -0.040 -0.013 -0.039 -0.526 0.238 1.873 0.028
H -1.266 3.069 -0.340 -0.046 0.083 -0.039 1.162 -0.003 0.768 0.042

Sum of the work: 6.798 eV. Energy above the relaxed shape: 6.350 eV